Calculated tautomers (isolated molecules, 298.15 K, machine-learned potential, ±0.4 kcal/mol):

{"tautomer_a": "CC1CC1C=CS", "tautomer_b": "CC1CC1CC=S", "delta_h_a_to_b_kcal_per_mol": 1.9, "delta_g_a_to_b_kcal_per_mol": 1.8}
{"tautomer_a": "COC(=O)CC(N)=O", "tautomer_b": "COC(=O)CC(=N)O", "delta_h_a_to_b_kcal_per_mol": 12.9, "delta_g_a_to_b_kcal_per_mol": 13.0}
{"tautomer_a": "COC(=O)CC(N)=O", "tautomer_b": "COC(=O)C=C(N)O", "delta_h_a_to_b_kcal_per_mol": 7.2, "delta_g_a_to_b_kcal_per_mol": 8.2}
{"tautomer_a": "COC(=O)CC(N)=O", "tautomer_b": "COC(O)=CC(=N)O", "delta_h_a_to_b_kcal_per_mol": 25.2, "delta_g_a_to_b_kcal_per_mol": 26.2}
{"tautomer_a": "COC(=O)CC(N)=O", "tautomer_b": "COC(O)=CC(N)=O", "delta_h_a_to_b_kcal_per_mol": 10.1, "delta_g_a_to_b_kcal_per_mol": 10.1}
{"tautomer_a": "CC(=O)NC1COC1=O", "tautomer_b": "CC(O)=NC1COC1=O", "delta_h_a_to_b_kcal_per_mol": 9.4, "delta_g_a_to_b_kcal_per_mol": 10.9}
{"tautomer_a": "CC(=O)NC1COC1=O", "tautomer_b": "CC(=O)NC1=C(O)OC1", "delta_h_a_to_b_kcal_per_mol": 27.3, "delta_g_a_to_b_kcal_per_mol": 28.0}
{"tautomer_a": "CC(=O)NC1COC1=O", "tautomer_b": "CC(O)=NC1=C(O)OC1", "delta_h_a_to_b_kcal_per_mol": 39.9, "delta_g_a_to_b_kcal_per_mol": 41.0}
{"tautomer_a": "CC(=O)NC1COC1=O", "tautomer_b": "C=C(O)NC1=C(O)OC1", "delta_h_a_to_b_kcal_per_mol": 55.0, "delta_g_a_to_b_kcal_per_mol": 56.3}
{"tautomer_a": "CCC(C)C(=O)OC", "tautomer_b": "CCC(C)=C(O)OC", "delta_h_a_to_b_kcal_per_mol": 28.2, "delta_g_a_to_b_kcal_per_mol": 27.2}
{"tautomer_a": "NC(=O)CN=CCCl", "tautomer_b": "NC(O)=CN=CCCl", "delta_h_a_to_b_kcal_per_mol": 14.4, "delta_g_a_to_b_kcal_per_mol": 14.9}
{"tautomer_a": "NC(=O)CN=CCCl", "tautomer_b": "N=C(O)CN=CCCl", "delta_h_a_to_b_kcal_per_mol": 12.4, "delta_g_a_to_b_kcal_per_mol": 12.6}
{"tautomer_a": "CC(=O)OCSCCO", "tautomer_b": "C=C(O)OCSCCO", "delta_h_a_to_b_kcal_per_mol": 26.2, "delta_g_a_to_b_kcal_per_mol": 27.4}
{"tautomer_a": "CSc1cc(C)[nH]n1", "tautomer_b": "CSc1cc(C)n[nH]1", "delta_h_a_to_b_kcal_per_mol": 1.3, "delta_g_a_to_b_kcal_per_mol": 1.6}
{"tautomer_a": "CN=C[N+](=O)[O-]", "tautomer_b": "CN=C=[N+]([O-])O", "delta_h_a_to_b_kcal_per_mol": 36.4, "delta_g_a_to_b_kcal_per_mol": 35.7}